## Computed geometry (gas phase, Å, at the energy minimum)

28
C9H11N7O
C 1.4414 2.7695 -0.5192
H -1.3333 0.9312 0.0029
C 2.1513 -2.0545 -0.9725
H 1.7306 -1.4847 -1.7964
H -1.1705 5.3135 -1.7076
H -0.8951 4.2656 0.3420
N 2.3758 1.8407 -0.3656
C 0.3708 -1.1095 0.3781
N 2.0098 0.5862 -0.0920
H 1.8038 3.7593 -0.7575
H 0.4552 -3.8389 1.1374
H -0.7488 3.9951 -2.5602
N -2.4218 -2.7373 1.8176
C -2.4156 -4.0603 2.1051
H 3.0799 -1.6013 -0.6499
O 1.2212 -2.1207 0.1257
C -0.3042 1.2368 -0.1197
C -0.9334 3.6440 -0.5542
H -1.9371 3.2099 -0.5987
C 0.0645 2.5299 -0.4004
C 0.7200 0.2925 0.0220
N -0.5873 4.4887 -1.6924
N -0.4980 -3.6880 1.4104
N -0.7428 -1.2859 0.9753
C -1.1914 -2.5272 1.3744
H -3.2733 -4.5829 2.4900
N -1.2704 -4.6859 1.8835
H 2.2987 -3.0856 -1.2780
SMILES: CO/C(=N\c1ncn[nH]1)c1cc(CN)cnn1

29
C10H9FN4O3S2
C -1.6857 -0.4278 -3.9642
O 0.7943 2.2059 3.5637
N -0.8720 -1.4234 -1.6730
H 0.0740 -3.9888 2.2281
F 1.6567 1.3660 -2.7019
N 1.1457 -2.7503 0.9335
C 0.3966 1.5618 1.0921
C 0.1518 0.7240 -1.0085
C -0.3396 -2.0375 -0.5559
C 1.2466 1.4658 -1.4404
H -0.6659 -0.1734 4.1831
O -1.5507 2.1186 2.7487
H 0.6835 -0.5637 3.0697
H 2.8002 2.8307 -0.9080
C 1.5099 2.3199 0.7555
H -1.0585 -1.2635 -4.2629
H -2.6012 -0.8062 -3.5180
C -0.3081 -0.1273 3.1566
C 0.0760 -3.3519 1.3585
C 1.9408 2.2759 -0.5622
S -1.3370 -3.0524 0.4270
H -1.0109 -0.6004 2.4765
C -0.5888 -0.2025 -1.9108
H 2.0131 2.9052 1.5098
N -0.2713 0.7847 0.2516
H -1.9002 0.2208 -4.8048
N 0.9095 -1.9960 -0.1846
S -0.2226 1.5881 2.7639
O -0.9862 0.3975 -3.0230
SMILES: CO/C(=N/c1nncs1)c1nc(S(C)(=O)=O)ccc1F